Calculated positions (Å), a relaxed molecule. Atoms in no particular order

atom  x (Å)   y (Å)   z (Å)
O1    -0.259  -0.944  2.071
H2    1.322   0.485   1.096
C3    -0.856  -2.846  0.749
H4    -1.998  2.966   -1.094
C5    -0.827  1.545   -0.002
H6    3.616   0.791   -1.554
C7    1.577   0.010   0.147
H8    -0.758  0.949   0.897
H9    3.333   -1.042  0.889
C10   3.032   -0.351  0.111
C11   -2.075  2.364   -0.187
C12   -3.275  1.527   -0.267
H13   0.036   2.135   -1.839
H14   4.941   -0.221  -0.744
H15   -2.194  3.059   0.646
H16   0.869   -1.748  -0.758
H17   -5.115  0.209   -0.386
C18   3.910   0.099   -0.781
C19   0.127   1.551   -0.933
H20   -1.859  -2.754  1.155
O21   1.312   0.877   -0.935
H22   -0.355  -3.667  1.261
C23   -4.252  0.824   -0.331
C24   -0.109  -1.568  1.037
N25   0.764   -1.178  0.064
H26   -0.908  -3.072  -0.314

Bonds of each atom but hydrogen, with their lengths:
O1: C24 1.217
C3: H20 1.086, H22 1.090, C24 1.508, H26 1.088
C5: H8 1.081, C11 1.504, C19 1.333
C7: H2 1.091, C10 1.500, O21 1.412, N25 1.442
C10: C7 1.500, H9 1.083, C18 1.330
C11: H4 1.091, C5 1.504, C12 1.465, H15 1.091
C12: C11 1.465, C23 1.205
C18: H6 1.078, C10 1.330, H14 1.080
C19: C5 1.333, H13 1.082, O21 1.363
O21: C7 1.412, C19 1.363
C23: C12 1.205, H17 1.061
C24: O1 1.217, C3 1.508, N25 1.364
N25: C7 1.442, H16 1.006, C24 1.364

Double bonds: O1=C24, C5=C19, C10=C18
Triple bond: C12#C23

SMILES: C#CC/C=C/O[C@H](C=C)NC(C)=O

Atoms in the order of the SMILES: C23, C12, C11, C5, C19, O21, C7, C10, C18, N25, C24, C3, O1